Calculated bond strengths of C=CCOC(=O)c1cccc(S)c1 (gas phase, 298.15 K, machine-learned potential, ±0.02 eV):

bond: radicals formed, bond dissociation enthalpy (eV)
- C-O: [CH2]C=C + [O]C(=O)c1cccc(S)c1, 3.219
- S-H: C=CCOC(=O)c1cccc([S])c1 + [H], 3.511
- C-H: C=C[CH]OC(=O)c1cccc(S)c1 + [H], 3.611
- C-S: C=CCOC(=O)c1c[c]ccc1 + [SH], 3.808
- C-C: [CH]=C + [CH2]OC(=O)c1cccc(S)c1, 4.306
- C-O: C=CC[O] + O=[C]c1cccc(S)c1, 4.363
- C-C: C=CCO[C]=O + Sc1c[c]ccc1, 4.657
- C-H: C=[C]COC(=O)c1cccc(S)c1 + [H], 4.758
- C-H: [CH]=CCOC(=O)c1cccc(S)c1 + [H], 4.826
- C-H: C=CCOC(=O)c1c[c]cc(S)c1 + [H], 4.899
- C-H: C=CCOC(=O)c1cc[c]c(S)c1 + [H], 4.904
- C-H: C=CCOC(=O)c1[c]c(S)ccc1 + [H], 4.934
- C-H: C=CCOC(=O)c1[c]ccc(S)c1 + [H], 4.956